**Reaction energies (computed, gas phase, 298.15 K, ±0.7 kcal/mol)**

reaction	type	reaction enthalpy (kcal/mol)
CSC1CCCC(C(=O)N=[N+]=[N-])C1 + methane, C -> CSC1CCCC(C)C1 + [N-]=[N+]=NC=O	exchange of groups with methane	9.9
CSC1CCCC(C(=O)N=[N+]=[N-])C1 -> CSC1CCCC(N=C=O)C1 + nitrogen, N#N	rearrangement of the acyl azide to the isocyanate	-55.7
CSC1CCCC(C(=O)N=[N+]=[N-])C1 + acetylene, C#C -> CSC1CCCC(C(=O)n2ccnn2)C1	addition of acetylene to the azide	-60.6
CSC1CCCC(C(=O)N=[N+]=[N-])C1 + chlorine, ClCl -> CSC1CCC(Cl)C(C(=O)N=[N+]=[N-])C1 + hydrogen chloride, Cl	chlorination of a saturated carbon	-30.8
CSC1CCCC(C(=O)O)C1 + methanol, CO -> COC(=O)C1CCCC(SC)C1 + water, O	esterification with methanol	-4.9
CSC1CCCC(C(=O)O)C1 + hydrogen peroxide, OO -> CS(=O)C1CCCC(C(=O)O)C1 + water, O	oxidation of the sulfur atom with hydrogen peroxide	-52.8
CSC1CCCC(C(=O)O)C1 + chlorine, ClCl -> CSC1CCCC(C(=O)O)C1Cl + hydrogen chloride, Cl	chlorination of a saturated carbon	-29.3
CSC1CCCC(C(=O)O)C1 + methylamine, CN -> CNC(=O)C1CCCC(SC)C1 + water, O	condensation of the acid with methylamine	-6.3
CSC1CCCC(C(C)(C)C)C1 + methane, C -> ethane, CC + CSC1CCCC(C(C)C)C1	exchange of groups with methane	4.0
CSC1CCCC(C(C)(C)C)C1 + hydrogen peroxide, OO -> CS(=O)C1CCCC(C(C)(C)C)C1 + water, O	oxidation of the sulfur atom with hydrogen peroxide	-52.4
CSC1CCCC(C(C)(C)C)C1 + methane, C -> isobutane, CC(C)C + CSC1CCCC(C)C1	exchange of groups with methane	1.9
CSC1CCCC(C(C)(C)C)C1 + chlorine, ClCl -> CC(C)(C)C1CCCC(SCCl)C1 + hydrogen chloride, Cl	chlorination of a saturated carbon	-28.1
CSC1CCCC(C(C)=O)C1 + chlorine, ClCl -> CSC1CCCC(C(=O)CCl)C1 + hydrogen chloride, Cl	chlorination of a saturated carbon	-25.9
CSC1CCCC(C(C)=O)C1 + chlorine, ClCl -> CSC1CC(C(C)=O)CCC1Cl + hydrogen chloride, Cl	chlorination of a saturated carbon	-31.3
CSC1CCCC(C(C)=O)C1 + methylamine, CN -> CN=C(C)C1CCCC(SC)C1 + water, O	imine formation with methylamine	-0.6
CSC1CCCC(C(C)=O)C1 + water, O -> CSC1CCCC(C(C)(O)O)C1	hydration of the carbonyl group	-5.5
CSC1CCCC(C(C)C)C1 + methane, C -> propane, CCC + CSC1CCCC(C)C1	exchange of groups with methane	2.5
CSC1CCCC(C(C)C)C1 + chlorine, ClCl -> CSC1CCCC(C(C)(C)Cl)C1 + hydrogen chloride, Cl	chlorination of a saturated carbon	-33.2
CSC1CCCC(C(C)C)C1 + hydrogen peroxide, OO -> CC(C)C1CCCC(S(C)=O)C1 + water, O	oxidation of the sulfur atom with hydrogen peroxide	-52.5
CSC1CCCC(C(C)C)C1 + chlorine, ClCl -> CSC1CCC(Cl)C(C(C)C)C1 + hydrogen chloride, Cl	chlorination of a saturated carbon	-32.2
CSC1CCCC(C)C1 + chlorine, ClCl -> CSC1CCCC(C)C1Cl + hydrogen chloride, Cl	chlorination of a saturated carbon	-31.0
CSC1CCCC(C)C1 + chlorine, ClCl -> CSC1CC(C)CCC1Cl + hydrogen chloride, Cl	chlorination of a saturated carbon	-30.4
CSC1CCCC(C)C1 + hydrogen peroxide, OO -> CC1CCCC(S(C)=O)C1 + water, O	oxidation of the sulfur atom with hydrogen peroxide	-52.5
CSC1CCCC(C=O)C1 + methylamine, CN -> CN=CC1CCCC(SC)C1 + water, O	imine formation with methylamine	-5.0
CSC1CCCC(C=O)C1 + hydrogen peroxide, OO -> CS(=O)C1CCCC(C=O)C1 + water, O	oxidation of the sulfur atom with hydrogen peroxide	-52.9
CSC1CCCC(C=O)C1 + methane, C -> formaldehyde, C=O + CSC1CCCC(C)C1	exchange of groups with methane	10.0
CSC1CCCC(C=O)C1 + hydroxylamine, NO -> CSC1CCCC(C=NO)C1 + water, O	oxime formation	-12.7
CSC1CCCC(CO)C1 + methane, C -> methanol, CO + CSC1CCCC(C)C1	exchange of groups with methane	5.4
CSC1CCCC(CO)C1 + hydrogen peroxide, OO -> CS(=O)C1CCCC(CO)C1 + water, O	oxidation of the sulfur atom with hydrogen peroxide	-52.7
CSC1CCCC(CO)C1 + chlorine, ClCl -> OCC1CCCC(SCCl)C1 + hydrogen chloride, Cl	chlorination of a saturated carbon	-27.6
CSC1CCCC(CO)C1 -> CSC1CCCC(C=O)C1 + hydrogen, [H][H]	loss of hydrogen from the alcohol	17.1
CSC1CCCC(Cc2ccccc2)C1 + chlorine, ClCl -> CSC1(Cl)CCCC(Cc2ccccc2)C1 + hydrogen chloride, Cl	chlorination of a saturated carbon	-32.8
CSC1CCCC(Cc2ccccc2)C1 + chlorine, ClCl -> CSC1CCCC(Cc2ccccc2Cl)C1 + hydrogen chloride, Cl	chlorination of the aromatic ring	-30.5
CSC1CCCC(Cc2ccccc2)C1 + nitric acid, O[N+](=O)[O-] -> CSC1CCCC(Cc2cccc([N+](=O)[O-])c2)C1 + water, O	nitration of the aromatic ring with nitric acid	-31.0
CSC1CCCC(Cc2ccccc2)C1 + chlorine, ClCl -> CSC1CC(Cl)CC(Cc2ccccc2)C1 + hydrogen chloride, Cl	chlorination of a saturated carbon	-32.1
CSC1CCCC(Cl)C1 + chlorine, ClCl -> CSC1CCCC(Cl)C1Cl + hydrogen chloride, Cl	chlorination of a saturated carbon	-29.0
CSC1CCCC(Cl)C1 + chlorine, ClCl -> CSC1CC(Cl)CC(Cl)C1 + hydrogen chloride, Cl	chlorination of a saturated carbon	-31.0
CSC1CCCC(Cl)C1 + hydrogen peroxide, OO -> CS(=O)C1CCCC(Cl)C1 + water, O	oxidation of the sulfur atom with hydrogen peroxide	-52.4
CSC1CCCC(Cl)C1 + water, O -> CSC1CCCC(O)C1 + hydrogen chloride, Cl	exchange of chlorine for hydroxyl	5.6
CSC1CCCC(N(C)C)C1 + chlorine, ClCl -> CSC1CCC(Cl)C(N(C)C)C1 + hydrogen chloride, Cl	chlorination of a saturated carbon	-30.7
CSC1CCCC(N(C)C)C1 + hydrogen peroxide, OO -> CN(C)C1CCCC(S(C)=O)C1 + water, O	oxidation of the sulfur atom with hydrogen peroxide	-52.6
CSC1CCCC(N(C)C)C1 + chlorine, ClCl -> CSC1CCCC(N(C)CCl)C1 + hydrogen chloride, Cl	chlorination of a saturated carbon	-35.3
CSC1CCCC(OC(C)=O)C1 + water, O -> acetic acid, CC(=O)O + CSC1CCCC(O)C1	hydrolysis of the C(=O)-O bond	4.3
CSC1CCCC(OC(C)=O)C1 + chlorine, ClCl -> CC(=O)OC1CCCC(SCCl)C1 + hydrogen chloride, Cl	chlorination of a saturated carbon	-26.6
CSC1CCCC(OC(C)=O)C1 + chlorine, ClCl -> CSC1CC(OC(C)=O)CCC1Cl + hydrogen chloride, Cl	chlorination of a saturated carbon	-31.0
CSC1CCCC(OC(C)=O)C1 + hydrogen peroxide, OO -> CC(=O)OC1CCCC(S(C)=O)C1 + water, O	oxidation of the sulfur atom with hydrogen peroxide	-52.3